# Computed reaction enthalpies from bond strengths (isolated molecules, 298.15 K, bond dissociation enthalpies in kJ/mol, machine-learned potential, ±2 kJ/mol)

NC(=O)c1ccccc1Cl + hydrogen fluoride (F) → NC(=O)c1cccc(F)c1Cl + hydrogen ([H][H]): ΔH 90.0 kJ/mol
  broken: C-H in NC(=O)c1ccccc1Cl 478.0, F-H in hydrogen fluoride (F) 570.3
  formed: C-F in NC(=O)c1cccc(F)c1Cl 522.9, H-H in hydrogen ([H][H]) 435.4